# Interaction energies, computed (gas phase, molecules kept rigid in the shapes that they have in contact, zero with the same shapes far apart, machine-learned potential, ±0.1 kcal/mol)

## C[C@@H]1CC[C@@H]1C and c1ccoc1 (furan), C···C

distance (Å): interaction energy (kcal/mol)
3.22: -1.1
3.42: -2.5
3.62: -2.8
3.82: -2.6
4.02: -2.2
4.32: -1.7
4.62: -1.2
5.12: -0.7
5.62: -0.4
6.62: -0.2
7.62: -0.1
9.62: 0.0

## CC/C=C/CBr and c1cc[nH]c1 (pyrrole), Br···H

2.31: -4.2
2.51: -6.6
2.71: -7.2
2.91: -6.8
3.11: -6.2
3.41: -5.1
3.71: -4.0
4.21: -2.7
4.71: -1.8
5.71: -0.9
6.71: -0.4
8.71: -0.1

## SC1C=CC=C1 and COC=O (methyl formate), C···C

2.97: -1.8
3.17: -3.8
3.37: -4.2
3.57: -4.0
3.77: -3.5
4.07: -2.6
4.37: -1.9
4.87: -1.1
5.37: -0.6
6.37: -0.2
7.37: -0.1
9.37: 0.0